**Deprotonation enthalpies (calculated, isolated molecules, 298.15 K, machine-learned potential, ±0.6 kcal/mol)**

**O=C(O)c1[nH]ccc1Cc1c[nH]nn1**

{"ion_formed": "O=C([O-])c1[nH]ccc1Cc1c[nH]nn1", "atom": "O", "deprotonation_enthalpy_kcal_per_mol": 331.2}
{"ion_formed": "O=C(O)c1[n-]ccc1Cc1c[nH]nn1", "atom": "N", "deprotonation_enthalpy_kcal_per_mol": 333.2}

**O=C(O)c1cc(CC=NO)cc(C(F)F)c1**

{"ion_formed": "O=C([O-])c1cc(CC=NO)cc(C(F)F)c1", "atom": "O", "deprotonation_enthalpy_kcal_per_mol": 332.1}
{"ion_formed": "O=C(O)c1cc(CC=N[O-])cc(C(F)F)c1", "atom": "O", "deprotonation_enthalpy_kcal_per_mol": 347.9}

**O=C(O)c1cc(S)c[nH]1**

{"ion_formed": "O=C(O)c1cc(S)c[n-]1", "atom": "N", "deprotonation_enthalpy_kcal_per_mol": 332.3}
{"ion_formed": "O=C([O-])c1cc(S)c[nH]1", "atom": "O", "deprotonation_enthalpy_kcal_per_mol": 335.2}
{"ion_formed": "O=C(O)c1cc([S-])c[nH]1", "atom": "S", "deprotonation_enthalpy_kcal_per_mol": 340.8}

**O=C(O)c1cc(SC=NO)ccc1C(O)C(=NO)c1conn1**

{"ion_formed": "O=C([O-])c1cc(SC=NO)ccc1C(O)C(=NO)c1conn1", "atom": "O", "deprotonation_enthalpy_kcal_per_mol": 322.5}
{"ion_formed": "O=C(O)c1cc(SC=NO)ccc1C(O)C(=N[O-])c1conn1", "atom": "O", "deprotonation_enthalpy_kcal_per_mol": 336.7}
{"ion_formed": "O=C(O)c1cc(SC=N[O-])ccc1C(O)C(=NO)c1conn1", "atom": "O", "deprotonation_enthalpy_kcal_per_mol": 345.7}

**O=C(O)c1cc2c(c(NS(=O)(=O)c3cnsn3)c1)NCC2**

{"ion_formed": "O=C(O)c1cc2c(c([N-]S(=O)(=O)c3cnsn3)c1)NCC2", "atom": "N", "deprotonation_enthalpy_kcal_per_mol": 322.3}
{"ion_formed": "O=C(O)c1cc2c(c(NS(=O)(=O)c3cnsn3)c1)[N-]CC2", "atom": "N", "deprotonation_enthalpy_kcal_per_mol": 335.1}
{"ion_formed": "O=C([O-])c1cc2c(c(NS(=O)(=O)c3cnsn3)c1)NCC2", "atom": "O", "deprotonation_enthalpy_kcal_per_mol": 337.1}

**O=C(O)c1cc2c(nn1)CCSC2**

{"ion_formed": "O=C([O-])c1cc2c(nn1)CCSC2", "atom": "O", "deprotonation_enthalpy_kcal_per_mol": 339.2}

**O=C(O)c1cc[nH]c1**

{"ion_formed": "O=C(O)c1cc[n-]c1", "atom": "N", "deprotonation_enthalpy_kcal_per_mol": 344.1}
{"ion_formed": "O=C([O-])c1cc[nH]c1", "atom": "O", "deprotonation_enthalpy_kcal_per_mol": 348.2}

**O=C(O)c1ccc2c(c1)CCC2**

{"ion_formed": "O=C([O-])c1ccc2c(c1)CCC2", "atom": "O", "deprotonation_enthalpy_kcal_per_mol": 341.8}